Calculated positions (Å) and forces (eV/Å, ±0.009), one bond to hydrogen stretched or pressed. Atoms in the order of the SMILES, hydrogens last

molecule                            bond     relaxed length (Å)  length (Å)  force on H, away from its neighbour (eV/Å)  energy above the relaxed shape (eV)
C/N=C(\CSC)C(F)F                    C6–H15   1.086               1.302       -3.967                                      0.527
C=C/C=C/[C@@H]1C[C@@H]1c1ccc(F)cc1  C10–H25  1.080               1.297       -4.253                                      0.565

C/N=C(\CSC)C(F)F

18
positions, forces
C 0.873 -2.255 -0.355 0.019 -0.018 -0.002
N -0.430 -1.619 -0.404 0.006 0.007 0.007
C -0.633 -0.545 0.243 -0.010 0.015 -0.002
C 0.329 0.227 1.114 -0.015 0.009 -0.010
S 1.745 0.929 0.233 -0.117 0.064 -0.109
C 0.915 2.129 -0.821 -2.025 -1.731 -2.229
C -2.034 -0.004 0.146 0.012 0.026 -0.014
F -2.587 0.053 1.389 -0.001 -0.008 0.008
F -2.021 1.275 -0.323 -0.036 -0.025 0.030
H 1.454 -2.023 0.539 -0.008 0.002 -0.008
H 0.729 -3.330 -0.422 -0.005 0.003 -0.002
H 1.449 -1.935 -1.222 0.001 0.001 0.000
H -0.201 1.018 1.642 0.002 0.003 -0.007
H 0.761 -0.436 1.863 0.015 -0.010 0.022
H 0.119 1.546 -1.671 2.414 1.854 2.545
H 0.356 2.848 -0.225 -0.148 -0.102 -0.114
H 1.702 2.647 -1.366 -0.100 -0.090 -0.115
H -2.659 -0.616 -0.498 -0.001 -0.004 -0.001

C=C/C=C/[C@@H]1C[C@@H]1c1ccc(F)cc1

27
positions, forces
C -3.193 1.927 2.862 -0.024 0.043 0.035
C -2.542 1.110 2.027 0.033 -0.031 -0.039
C -1.931 1.549 0.785 -0.029 0.016 0.033
C -1.280 0.729 -0.053 0.014 -0.028 -0.016
C -0.657 1.165 -1.310 0.002 0.004 0.014
C -0.616 0.216 -2.486 -0.008 0.006 -0.036
C 0.654 0.546 -1.766 0.019 -0.004 -0.002
C 1.345 -0.473 -0.925 -0.001 0.029 0.033
C 1.498 -1.786 -1.362 -0.004 -0.219 -0.132
C 2.161 -2.731 -0.584 0.389 -3.588 -1.215
C 2.664 -2.337 0.641 0.105 -0.303 0.018
F 3.301 -3.242 1.404 -0.014 0.046 0.001
C 2.533 -1.042 1.111 -0.035 0.011 -0.068
C 1.870 -0.115 0.318 0.007 0.017 0.025
H -3.296 2.982 2.640 0.000 -0.012 0.006
H -3.632 1.566 3.780 0.000 -0.009 -0.005
H -2.450 0.057 2.270 -0.001 0.011 -0.004
H -2.018 2.603 0.541 0.003 0.007 -0.007
H -1.194 -0.323 0.201 -0.001 0.001 0.001
H -0.782 2.214 -1.542 0.000 0.001 -0.006
H -1.036 -0.765 -2.319 -0.004 -0.008 -0.002
H -0.774 0.622 -3.474 0.004 -0.007 0.018
H 1.315 1.237 -2.274 -0.002 -0.009 0.008
H 1.096 -2.077 -2.323 0.000 0.016 0.014
H 2.309 -3.958 -0.977 -0.465 4.015 1.325
H 2.936 -0.779 2.078 0.008 -0.014 0.003
H 1.742 0.898 0.674 0.000 0.010 0.002